Conformers (calculated, isolated molecules, atoms numbered as in the SMILES, hydrogens last, ±0.004 eV)

CN(C)[C@]1(P(C)C)CC[C@H]2[C@@H](CSC[C@H]2NO)C1:

| conformer | shape | relative energy (eV) |
| --- | --- | --- |
| 1 | C1-N2-C4-P5 -63°; N2-C4-P5-C6 -96°; C14-C15-N16-O17 59°; C15-N16-O17-H43 84°; hydrogen bond O17-H···N2 2.06 Å | 0.000 |
| 2 | C1-N2-C4-P5 -63°; N2-C4-P5-C6 -163°; C14-C15-N16-O17 59°; C15-N16-O17-H43 84°; hydrogen bond O17-H···N2 2.05 Å | 0.000 |
| 3 | C1-N2-C4-P5 -164°; N2-C4-P5-C6 76°; C14-C15-N16-O17 173°; C15-N16-O17-H43 126° | 0.101 |
| 4 | C1-N2-C4-P5 -60°; N2-C4-P5-C6 -164°; C14-C15-N16-O17 -158°; C15-N16-O17-H43 123° | 0.128 |
| 5 | C1-N2-C4-P5 66°; N2-C4-P5-C6 91°; C14-C15-N16-O17 -145°; C15-N16-O17-H43 -128° | 0.195 |

CN(C)[C@]1(P(C)C)CC[C@@H]2[C@H](CSC[C@H]2NO)C1:

| conformer | shape | relative energy (eV) |
| --- | --- | --- |
| 1 | C1-N2-C4-P5 141°; N2-C4-P5-C6 -58°; C14-C15-N16-O17 78°; C15-N16-O17-H43 -126°; N2 on C4 equatorial; P5 on C4 axial; C15 on C10 equatorial; C12 on C11 equatorial; C9 on C10 equatorial; C18 on C11 equatorial; N16 on C15 equatorial | 0.000 |
| 2 | C1-N2-C4-P5 -168°; N2-C4-P5-C6 45°; C14-C15-N16-O17 -55°; C15-N16-O17-H43 -123°; N2 on C4 equatorial; P5 on C4 axial; C15 on C10 equatorial; C12 on C11 equatorial; C9 on C10 equatorial; C18 on C11 equatorial; N16 on C15 equatorial | 0.078 |
| 3 | C1-N2-C4-P5 140°; N2-C4-P5-C6 -59°; C14-C15-N16-O17 -145°; C15-N16-O17-H43 -127°; N2 on C4 equatorial; P5 on C4 axial; C15 on C10 equatorial; C12 on C11 equatorial; C9 on C10 equatorial; C18 on C11 equatorial; N16 on C15 equatorial | 0.089 |
| 4 | C1-N2-C4-P5 63°; N2-C4-P5-C6 168°; C14-C15-N16-O17 -55°; C15-N16-O17-H43 -124° | 0.207 |
| 5 | C1-N2-C4-P5 111°; N2-C4-P5-C6 -47°; C14-C15-N16-O17 -71°; C15-N16-O17-H43 126° | 0.244 |

CN(C)[C@]1(S(=O)(=O)c2cccc(O)c2)CCNCO[C@H]1/C=N/O:

| conformer | shape | relative energy (eV) |
| --- | --- | --- |
| 1 | C1-N2-C4-S5 -87°; N2-C4-S5-O6 172°; C4-S5-C8-C9 -100°; C11-C12-O13-H33 178°; O19-C20-C21-N22 -90° | 0.000 |
| 2 | C1-N2-C4-S5 73°; N2-C4-S5-O6 -52°; C4-S5-C8-C9 84°; C11-C12-O13-H33 -178°; O19-C20-C21-N22 -100° | 0.016 |
| 3 | C1-N2-C4-S5 89°; N2-C4-S5-O6 174°; C4-S5-C8-C9 -84°; C11-C12-O13-H33 179°; O19-C20-C21-N22 -86° | 0.039 |
| 4 | C1-N2-C4-S5 -68°; N2-C4-S5-O6 -53°; C4-S5-C8-C9 -100°; C11-C12-O13-H33 -1°; O19-C20-C21-N22 -105° | 0.052 |
| 5 | C1-N2-C4-S5 -75°; N2-C4-S5-O6 -59°; C4-S5-C8-C9 -97°; C11-C12-O13-H33 -177°; O19-C20-C21-N22 -84° | 0.066 |

CN(C)[C@]1(S(=O)(=O)c2cccc(O)c2)CCNCO[C@@H]1/C=N/O:

| conformer | shape | relative energy (eV) |
| --- | --- | --- |
| 1 | C1-N2-C4-S5 -148°; N2-C4-S5-O6 158°; C4-S5-C8-C9 -85°; C11-C12-O13-H33 158°; O19-C20-C21-N22 101° | 0.000 |
| 2 | C1-N2-C4-S5 -58°; N2-C4-S5-O6 83°; C4-S5-C8-C9 92°; C11-C12-O13-H33 3°; O19-C20-C21-N22 97° | 0.014 |
| 3 | C1-N2-C4-S5 52°; N2-C4-S5-O6 49°; C4-S5-C8-C9 81°; C11-C12-O13-H33 -176°; O19-C20-C21-N22 94° | 0.070 |
| 4 | C1-N2-C4-S5 -86°; N2-C4-S5-O6 52°; C4-S5-C8-C9 80°; C11-C12-O13-H33 3°; O19-C20-C21-N22 105° | 0.116 |
| 5 | C1-N2-C4-S5 -81°; N2-C4-S5-O6 35°; C4-S5-C8-C9 -84°; C11-C12-O13-H33 -178°; O19-C20-C21-N22 12° | 0.117 |

CN(C)[C@]1(S(=O)(=O)c2cccc(O)c2)CCNCO[C@@H]1/C=N\O:

| conformer | shape | relative energy (eV) |
| --- | --- | --- |
| 1 | C1-N2-C4-S5 -87°; N2-C4-S5-O6 51°; C4-S5-C8-C9 -94°; C11-C12-O13-H33 -179°; O19-C20-C21-N22 71° | 0.000 |
| 2 | C1-N2-C4-S5 79°; N2-C4-S5-O6 -76°; C4-S5-C8-C9 -90°; C11-C12-O13-H33 -2°; O19-C20-C21-N22 73° | 0.045 |
| 3 | C1-N2-C4-S5 87°; N2-C4-S5-O6 -175°; C4-S5-C8-C9 95°; C11-C12-O13-H33 178°; O19-C20-C21-N22 74°; hydrogen bond N17-H···O6 2.12 Å | 0.082 |
| 4 | C1-N2-C4-S5 -55°; N2-C4-S5-O6 60°; C4-S5-C8-C9 -81°; C11-C12-O13-H33 -178°; O19-C20-C21-N22 79° | 0.088 |
| 5 | C1-N2-C4-S5 -54°; N2-C4-S5-O6 -57°; C4-S5-C8-C9 -82°; C11-C12-O13-H33 -179°; O19-C20-C21-N22 76° | 0.141 |

CN(C)[C@]1(S(=O)(=O)c2ccncn2)CN(CO)c2ccccc21:

| conformer | shape | relative energy (eV) |
| --- | --- | --- |
| 1 | C1-N2-C4-S5 -83°; N2-C4-S5-O6 -82°; C4-S5-C8-C9 -120°; C14-N15-C16-O17 -68°; N15-C16-O17-H37 38°; hydrogen bond O17-H···N2 2.01 Å | 0.000 |
| 2 | C1-N2-C4-S5 54°; N2-C4-S5-O6 -80°; C4-S5-C8-C9 -120°; C14-N15-C16-O17 -145°; N15-C16-O17-H37 52° | 0.039 |
| 3 | C1-N2-C4-S5 -170°; N2-C4-S5-O6 -84°; C4-S5-C8-C9 -111°; C14-N15-C16-O17 -135°; N15-C16-O17-H37 52° | 0.085 |
| 4 | C1-N2-C4-S5 63°; N2-C4-S5-O6 49°; C4-S5-C8-C9 -114°; C14-N15-C16-O17 -138°; N15-C16-O17-H37 51° | 0.086 |
| 5 | C1-N2-C4-S5 -76°; N2-C4-S5-O6 178°; C4-S5-C8-C9 133°; C14-N15-C16-O17 -69°; N15-C16-O17-H37 33°; hydrogen bond O17-H···N2 1.98 Å | 0.100 |